Computed bond strengths (isolated molecules, 298.15 K, some bonds left out, ±1.9 kJ/mol):

N#CCNC(N)=S

bond: radicals formed | bond dissociation enthalpy (kJ/mol)
- C-C: [C]#N + [CH2]NC(N)=S | 453.8
- C-N: [CH2]C#N + [NH]C(N)=S | 289.1
- C-N: N#CC[NH] + N[C]=S | 380.9
- C-N: N#CCN[C]=S + [NH2] (amino radical) | 391.3
- C-H: N#C[CH]NC(N)=S + [H] (hydrogen atom) | 355.8
- N-H: N#CC[N]C(N)=S + [H] (hydrogen atom) | 404.8
- N-H: N#CCNC([NH])=S + [H] (hydrogen atom) | 404.8

COC(=O)C(C)C#N

- C-O: [CH3] (methyl radical) + CC(C#N)C([O])=O | 376.4
- C-O: C[O] (methoxy radical) + CC([C]=O)C#N | 424.0
- C-C: CO[C]=O + C[CH]C#N | 340.1
- C-C: COC(=O)[CH]C#N + [CH3] (methyl radical) | 335.7
- C-C: C[CH]C(=O)OC + [C]#N | 457.8
- C-H: [CH2]OC(=O)C(C)C#N + [H] (hydrogen atom) | 418.9
- C-H: COC(=O)[C](C)C#N + [H] (hydrogen atom) | 361.7
- C-H: [CH2]C(C#N)C(=O)OC + [H] (hydrogen atom) | 433.4

C#CCNC(=O)OC

- C-C: [C]#C + [CH2]NC(=O)OC | 485.7
- C-N: C#C[CH2] + COC([NH])=O | 344.0
- C-N: C#CC[NH] + CO[C]=O | 423.3
- C-O: C#CCN[C]=O + C[O] (methoxy radical) | 415.6
- C-O: C#CCNC([O])=O + [CH3] (methyl radical) | 368.3
- C-H: [C]#CCNC(=O)OC + [H] (hydrogen atom) | 559.3
- C-H: C#C[CH]NC(=O)OC + [H] (hydrogen atom) | 342.9
- N-H: C#CC[N]C(=O)OC + [H] (hydrogen atom) | 453.8
- C-H: C#CCNC(=O)O[CH2] + [H] (hydrogen atom) | 415.3

CC(=O)CC=NCBr

- C-C: [CH3] (methyl radical) + O=[C]CC=NCBr | 357.6
- C-C: C[C]=O (acetyl radical) + [CH2]C=NCBr | 299.0
- C-C: [CH2]C(C)=O + [CH]=NCBr | 359.1
- C-N: CC(=O)CC=[N] + [CH2]Br | 310.6
- C-Br: [CH2]N=CCC(C)=O + [Br] (bromine atom) | 241.8
- C-H: [CH2]C(=O)CC=NCBr + [H] (hydrogen atom) | 402.9
- C-H: CC(=O)[CH]C=NCBr + [H] (hydrogen atom) | 356.2
- C-H: CC(=O)C[C]=NCBr + [H] (hydrogen atom) | 414.4
- C-H: CC(=O)CC=N[CH]Br + [H] (hydrogen atom) | 363.2

O=C(S)C1CC1

- C-S: O=[C]C1CC1 + [SH] (sulfanyl radical) | 314.3
- C-C: O=[C]S + [CH]1CC1 | 389.9
- S-H: O=C([S])C1CC1 + [H] (hydrogen atom) | 371.1
- C-H: O=C(S)[C]1CC1 + [H] (hydrogen atom) | 446.5
- C-H: O=C(S)C1[CH]C1 + [H] (hydrogen atom) | 458.6

CP(C)C1CCSCN1

- C-P: [CH3] (methyl radical) + C[P]C1CCSCN1 | 313.1
- C-P: C[P]C + [CH]1CCSCN1 | 280.6
- C-H: [CH2]P(C)C1CCSCN1 + [H] (hydrogen atom) | 404.8
- C-H: CP(C)C1[CH]CSCN1 + [H] (hydrogen atom) | 416.1
- C-H: CP(C)C1C[CH]SCN1 + [H] (hydrogen atom) | 390.1
- C-H: CP(C)C1CCS[CH]N1 + [H] (hydrogen atom) | 389.6
- N-H: CP(C)C1CCSC[N]1 + [H] (hydrogen atom) | 397.7